Calculated positions (Å), relaxed molecules. Atoms in the order of the SMILES, hydrogens last

## CP(C)/C=C\[C@H]1C[C@@H]1c1ccc(F)cc1

C4=C5 Z: P2 and C6 on the same side

{"atoms": ["C", "P", "C", "C", "C", "C", "C", "C", "C", "C", "C", "C", "F", "C", "C", "H", "H", "H", "H", "H", "H", "H", "H", "H", "H", "H", "H", "H", "H", "H", "H"],
 "positions": [[-3.442, -0.056, -3.083], [-1.76, -0.216, -2.359], [-1.121, -1.555, -3.446], [-2.18, -1.22, -0.906], [-1.737, -0.986, 0.336], [-0.843, 0.106, 0.748], [-0.998, 0.697, 2.124], [0.187, -0.177, 1.828], [1.554, 0.39, 1.733], [2.637, -0.342, 2.221], [3.934, 0.158, 2.162], [4.133, 1.406, 1.606], [5.383, 1.901, 1.545], [3.088, 2.163, 1.108], [1.801, 1.648, 1.177], [-3.362, 0.372, -4.082], [-4.04, 0.619, -2.472], [-3.949, -1.02, -3.151], [-1.802, -2.407, -3.481], [-0.99, -1.166, -4.455], [-0.152, -1.889, -3.081], [-2.835, -2.076, -1.062], [-2.05, -1.654, 1.136], [-0.525, 0.777, -0.037], [-0.814, 1.756, 2.234], [-1.776, 0.296, 2.757], [0.149, -1.175, 2.244], [2.466, -1.317, 2.656], [4.776, -0.404, 2.538], [3.287, 3.133, 0.677], [0.984, 2.239, 0.785]]}

## CN(/C=C/c1ccccc1)CN

C3=C4 E: N2 and C5 on opposite sides

{"atoms": ["C", "N", "C", "C", "C", "C", "C", "C", "C", "C", "C", "N", "H", "H", "H", "H", "H", "H", "H", "H", "H", "H", "H", "H", "H", "H"],
 "positions": [[0.989, 2.842, 0.132], [1.027, 1.757, 1.083], [0.357, 0.599, 0.744], [-0.42, 0.404, -0.338], [-1.179, -0.825, -0.584], [-1.543, -1.711, 0.438], [-2.234, -2.882, 0.155], [-2.596, -3.19, -1.152], [-2.261, -2.309, -2.174], [-1.564, -1.142, -1.892], [2.293, 1.575, 1.778], [3.432, 1.149, 0.99], [1.517, 3.698, 0.551], [1.447, 2.58, -0.83], [-0.044, 3.131, -0.054], [0.488, -0.199, 1.466], [-0.49, 1.171, -1.098], [-1.307, -1.471, 1.466], [-2.506, -3.548, 0.962], [-3.14, -4.098, -1.368], [-2.541, -2.532, -3.195], [-1.3, -0.465, -2.694], [2.126, 0.837, 2.562], [2.548, 2.521, 2.253], [3.235, 0.277, 0.516], [3.665, 1.832, 0.282]]}

## CC[C@H]1CCC=C[C@H]1[S@@](C)=O

{"atoms": ["C", "C", "C", "C", "C", "C", "C", "C", "S", "C", "O", "H", "H", "H", "H", "H", "H", "H", "H", "H", "H", "H", "H", "H", "H", "H", "H"],
 "positions": [[0.369, 2.91, -0.397], [-0.485, 2.014, 0.488], [0.141, 0.655, 0.792], [-0.746, -0.169, 1.726], [-0.046, -1.44, 2.189], [0.7, -2.115, 1.081], [0.953, -1.547, -0.101], [0.504, -0.168, -0.455], [-0.904, -0.162, -1.649], [-0.163, -1.226, -2.893], [-2.035, -0.929, -1.07], [-0.068, 3.904, -0.481], [1.374, 3.021, 0.014], [0.461, 2.51, -1.407], [-1.472, 1.873, 0.038], [-0.659, 2.512, 1.445], [1.096, 0.835, 1.303], [-1.663, -0.43, 1.197], [-1.021, 0.441, 2.588], [-0.77, -2.136, 2.617], [0.663, -1.213, 2.992], [1.082, -3.111, 1.271], [1.523, -2.095, -0.839], [1.283, 0.348, -1.024], [-0.854, -1.236, -3.732], [0.798, -0.822, -3.207], [-0.061, -2.228, -2.483]]}

## CCCC(=O)OC(=O)C[C@H]1CO1

{"atoms": ["C", "C", "C", "C", "O", "O", "C", "O", "C", "C", "C", "O", "H", "H", "H", "H", "H", "H", "H", "H", "H", "H", "H", "H"],
 "positions": [[-0.15, -3.041, 2.965], [0.129, -1.729, 2.247], [-0.795, -1.545, 1.056], [-0.565, -0.252, 0.331], [0.217, 0.609, 0.631], [-1.397, -0.142, -0.743], [-1.219, 0.985, -1.564], [-2.129, 1.736, -1.711], [0.094, 1.047, -2.29], [0.544, 2.47, -2.477], [1.455, 3.078, -1.512], [1.924, 2.621, -2.791], [-0.009, -3.891, 2.297], [0.515, -3.173, 3.817], [-1.176, -3.075, 3.333], [1.164, -1.698, 1.907], [0.006, -0.889, 2.93], [-1.843, -1.564, 1.361], [-0.679, -2.355, 0.332], [0.861, 0.486, -1.765], [-0.065, 0.575, -3.263], [-0.124, 3.111, -3.039], [1.461, 4.152, -1.387], [1.782, 2.487, -0.666]]}